Calculated bonds broken and formed (isolated molecules, 298.15 K, bond dissociation enthalpies in kcal/mol, from a machine-learned potential, ±0.5 kcal/mol)

2-(2-hydroxyethyl)thiophene (OCCc1cccs1) + ammonia (N) → Nc1ccsc1CCO + hydrogen ([H][H])
Broken: C-H in 2-(2-hydroxyethyl)thiophene (OCCc1cccs1) 115.5, N-H in ammonia (N) 107.2
Formed: C-N in Nc1ccsc1CCO 105.3, H-H in hydrogen ([H][H]) 104.1
ΔH = 222.7 - 209.4 = 13.3 kcal/mol

CC=[N+]=[N-] + ammonia (N) → [N-]=[N+]=CCN + hydrogen ([H][H])
Broken: C-H in CC=[N+]=[N-] 83.2, N-H in ammonia (N) 107.2
Formed: C-N in [N-]=[N+]=CCN 67.8, H-H in hydrogen ([H][H]) 104.1
ΔH = 190.4 - 171.9 = 18.5 kcal/mol

CC(=O)NCC=CN + hydrogen fluoride (F) → NF + C=CCNC(C)=O
Broken: N-C in CC(=O)NCC=CN 105.8, F-H in hydrogen fluoride (F) 136.3
Formed: N-F in NF 69.7, C-H in C=CCNC(C)=O 111.0
ΔH = 242.1 - 180.7 = 61.4 kcal/mol